# Calculated conformers of [N-]=[N+]=N/C=C\F (gas phase, atoms numbered as in the SMILES, hydrogens last, from a machine-learned potential, ±0.4 kJ/mol)

conformer	shape	energy above the lowest (kJ/mol)
1	N2-N3-C4-C5 0°	0.00
2	N2-N3-C4-C5 179°	1.51

8
[N-]=[N+]=N/C=C\F conformer 1, 0.00 kJ/mol
N -2.23 0.65 1.28
N -1.43 0.78 0.50
N -0.65 1.10 -0.42
C 0.48 0.30 -0.65
C 0.86 -0.81 -0.01
F 0.15 -1.31 1.01
H 1.09 0.66 -1.46
H 1.74 -1.37 -0.25

8
[N-]=[N+]=N/C=C\F conformer 2, 1.51 kJ/mol
N -1.74 0.14 -2.52
N -1.32 0.15 -1.46
N -1.01 0.19 -0.27
C 0.34 -0.08 0.01
C 0.82 -0.05 1.25
F 0.04 0.24 2.29
H 1.02 -0.32 -0.80
H 1.85 -0.26 1.50